A distorted molecule, calculated positions (Å) and forces (kJ/mol/Å, ±0.9). Atoms in the order of the SMILES, hydrogens last

# C[Si](C)(C)C(=O)C(=O)c1ccc(C#N)cc1

Energy above the relaxed shape: 203.7 kJ/mol

29
positions, forces
C -0.189 2.127 3.076 29.3 58.8 225.3
Si -0.298 0.346 2.662 98.2 -27.2 63.3
C -2.005 -0.311 2.539 -171.3 99.6 -132.6
C 0.807 -0.698 3.764 49.2 122.8 -203.0
C 0.620 0.132 1.008 -93.8 0.2 -257.1
O 1.732 -0.312 0.867 81.5 -17.9 54.3
C -0.131 0.531 -0.357 -427.8 349.7 137.2
O -1.115 1.391 -0.207 350.3 -287.1 5.1
C 0.089 0.053 -1.730 80.0 17.1 147.1
C 0.986 -1.021 -1.915 -32.6 18.5 169.2
C 1.121 -1.414 -3.198 288.0 -402.3 -175.2
C 0.483 -0.853 -4.339 112.5 -30.8 441.1
C 0.723 -1.310 -5.596 160.2 -240.0 -725.7
N 0.983 -1.688 -6.723 -116.0 154.2 474.8
C -0.272 0.234 -4.036 -172.3 143.5 -206.6
C -0.537 0.728 -2.796 279.8 -348.2 77.5
H -0.620 2.258 4.166 77.7 -8.7 -196.2
H -0.837 2.662 2.379 39.9 37.5 9.8
H 0.910 2.464 3.110 -171.7 -22.8 -26.3
H -2.529 -0.359 3.496 19.6 -3.2 1.3
H -2.650 0.407 1.864 122.0 -139.8 109.4
H -2.019 -1.316 2.092 -7.6 29.5 7.7
H 0.712 -1.690 3.439 15.2 -149.3 -64.6
H 0.504 -0.719 4.737 -82.3 25.3 272.3
H 1.856 -0.396 3.717 -18.3 -4.0 -9.9
H 1.544 -1.571 -1.043 -127.9 138.6 -186.1
H 1.869 -2.333 -3.284 -167.4 190.2 -49.2
H -0.733 0.714 -4.878 -21.7 34.2 -24.3
H -1.090 1.551 -2.657 -192.7 261.5 61.5